Conformers of CO[C@@H]1[C@@H](C(=O)Nc2cnoc2)NCO[C@@H]1Cl, calculated (isolated molecules, atoms numbered as in the SMILES, hydrogens last, machine-learned potential, ±0.1 kcal/mol)

{"conformer": "1", "shape": "C1-O2-C3-C4 -174°; C3-C4-C5-O6 102°; C4-C5-N7-C8 173°; C5-N7-C8-C9 -173°; O2 on C3 equatorial; C5 on C4 equatorial; Cl17 on C16 axial; hydrogen bond N7-H···O2 2.28 Å", "delta_e_kcal_per_mol": 0.00}
{"conformer": "2", "shape": "C1-O2-C3-C4 -174°; C3-C4-C5-O6 98°; C4-C5-N7-C8 172°; C5-N7-C8-C9 14°; O2 on C3 equatorial; C5 on C4 equatorial; Cl17 on C16 axial", "delta_e_kcal_per_mol": 1.38}
{"conformer": "3", "shape": "C1-O2-C3-C4 -177°; C3-C4-C5-O6 146°; C4-C5-N7-C8 -175°; C5-N7-C8-C9 176°; O2 on C3 equatorial; C5 on C4 equatorial; Cl17 on C16 axial; hydrogen bond N7-H···O2 1.91 Å", "delta_e_kcal_per_mol": 2.40}
{"conformer": "4", "shape": "C1-O2-C3-C4 -135°; C3-C4-C5-O6 6°; C4-C5-N7-C8 -176°; C5-N7-C8-C9 177°; O2 on C3 equatorial; C5 on C4 equatorial; Cl17 on C16 axial", "delta_e_kcal_per_mol": 2.71}
{"conformer": "5", "shape": "C1-O2-C3-C4 -133°; C3-C4-C5-O6 3°; C4-C5-N7-C8 -177°; C5-N7-C8-C9 -5°; O2 on C3 equatorial; C5 on C4 equatorial; Cl17 on C16 axial", "delta_e_kcal_per_mol": 4.04}